## Proton affinities of Nc1nc(CO)ns1 (computed, isolated molecules, 298.15 K, ±0.5 kcal/mol)

| ion formed | atom | proton affinity (kcal/mol) |
| --- | --- | --- |
| Nc1nc(CO)[nH+]s1 | N | 219.0 |
| Nc1[nH+]c(CO)ns1 | N | 218.4 |
| [NH3+]c1nc(CO)ns1 | N | 188.0 |